## Calculated conformers (isolated molecules, atoms numbered as in the SMILES, hydrogens last, machine-learned potential, ±0.4 kJ/mol)

### O=C1[C@@H](CCl)CC[C@@H]1c1ccc([N+](=O)[O-])cc1

conformer: shape | relative energy (kJ/mol)
- 1: C2-C3-C4-Cl5 63°; C7-C8-C9-C10 0°; C11-C12-N13-O14 -179° | 0.0
- 2: C2-C3-C4-Cl5 -175°; C7-C8-C9-C10 -179°; C11-C12-N13-O14 -179° | 2.2
- 3: C2-C3-C4-Cl5 -176°; C7-C8-C9-C10 109°; C11-C12-N13-O14 -1° | 2.9
- 4: C2-C3-C4-Cl5 66°; C7-C8-C9-C10 -8°; C11-C12-N13-O14 -1° | 5.9
- 5: C2-C3-C4-Cl5 -177°; C7-C8-C9-C10 -6°; C11-C12-N13-O14 179° | 8.5

### O=C1[C@@H](CCl)CC[C@H]1c1ccc([N+](=O)[O-])cc1

- 1: C2-C3-C4-Cl5 65°; C7-C8-C9-C10 67°; C11-C12-N13-O14 0° | 0.0
- 2: C2-C3-C4-Cl5 64°; C7-C8-C9-C10 3°; C11-C12-N13-O14 -180° | 1.5
- 3: C2-C3-C4-Cl5 -176°; C7-C8-C9-C10 0°; C11-C12-N13-O14 -1° | 4.5
- 4: C2-C3-C4-Cl5 -176°; C7-C8-C9-C10 73°; C11-C12-N13-O14 180° | 4.7

### CSC[C@@H](N)CC1CC1

- 1: C1-S2-C3-C4 69°; S2-C3-C4-N5 60°; C3-C4-N5-H16 -53°; C3-C4-C6-C7 180°; C4-C6-C7-C8 -149° | 0.0
- 2: C1-S2-C3-C4 98°; S2-C3-C4-N5 -57°; C3-C4-N5-H16 -172°; C3-C4-C6-C7 178°; C4-C6-C7-C8 -150° | 6.0
- 3: C1-S2-C3-C4 -70°; S2-C3-C4-N5 171°; C3-C4-N5-H16 -173°; C3-C4-C6-C7 176°; C4-C6-C7-C8 -149° | 6.8
- 4: C1-S2-C3-C4 -180°; S2-C3-C4-N5 61°; C3-C4-N5-H16 57°; C3-C4-C6-C7 170°; C4-C6-C7-C8 -87° | 7.5
- 5: C1-S2-C3-C4 -100°; S2-C3-C4-N5 56°; C3-C4-N5-H16 60°; C3-C4-C6-C7 169°; C4-C6-C7-C8 -156° | 8.4

### CP(C)C(=O)CC(=O)Oc1ccccc1

- 1: C1-P2-C4-O5 -133°; P2-C4-C6-C7 170°; C4-C6-C7-O8 98°; C6-C7-O9-C10 168°; C7-O9-C10-C11 115° | 0.0
- 2: C1-P2-C4-O5 35°; P2-C4-C6-C7 94°; C4-C6-C7-O8 0°; C6-C7-O9-C10 -179°; C7-O9-C10-C11 -117° | 1.1
- 3: C1-P2-C4-O5 18°; P2-C4-C6-C7 164°; C4-C6-C7-O8 105°; C6-C7-O9-C10 170°; C7-O9-C10-C11 120° | 1.3
- 4: C1-P2-C4-O5 21°; P2-C4-C6-C7 124°; C4-C6-C7-O8 129°; C6-C7-O9-C10 178°; C7-O9-C10-C11 -60° | 2.0
- 5: C1-P2-C4-O5 21°; P2-C4-C6-C7 113°; C4-C6-C7-O8 -86°; C6-C7-O9-C10 -172°; C7-O9-C10-C11 108° | 2.3

### CO[C@@H]1C[C@@H]2CCCCC[C@H]2C[C@H]2CCS[C@@H]([Si](C)(C)C)[C@H]2N1

- 1: C1-O2-C3-C4 -77°; S16-C17-Si18-C19 44°; C12 on C13 equatorial; Si18 on C17 equatorial; N23 on C22 axial | 0.0
- 2: C1-O2-C3-C4 -158°; S16-C17-Si18-C19 161°; C12 on C13 equatorial; Si18 on C17 equatorial; N23 on C22 axial | 9.3
- 3: C1-O2-C3-C4 -70°; S16-C17-Si18-C19 177°; C12 on C13 equatorial; Si18 on C17 equatorial; N23 on C22 axial | 12.4

### CO[C@@H]1C[C@H]2CCCCC[C@@H]2C[C@@H]2CCS[C@H]([Si](C)(C)C)[C@@H]2N1

- 1: C1-O2-C3-C4 -164°; S16-C17-Si18-C19 -164°; C12 on C13 equatorial; Si18 on C17 equatorial; N23 on C22 axial | 0.0
- 2: C1-O2-C3-C4 -73°; S16-C17-Si18-C19 -164°; C12 on C13 equatorial; Si18 on C17 equatorial; N23 on C22 axial | 1.7
- 3: C1-O2-C3-C4 -80°; S16-C17-Si18-C19 69°; C12 on C13 equatorial; Si18 on C17 equatorial; N23 on C22 axial | 15.6
- 4: C1-O2-C3-C4 57°; S16-C17-Si18-C19 65°; C12 on C13 equatorial; Si18 on C17 equatorial; N23 on C22 axial | 16.7